Computed enthalpies of isomers (gas phase, 298.15 K)

**C12H12N2O4 (±0.03 eV)**

isomer	enthalpy above the lowest of these (eV)
CC(=O)C[C@@H]1NC(=O)[C@@H]1c1ccc([N+](=O)[O-])cc1	4.625
CC(=O)C[C@@H]1C(=O)N[C@@H]1c1ccc([N+](=O)[O-])cc1	4.592
CCOc1ccc(C(C)=O)c(Oc2cnno2)c1	4.498
C#Cc1nccnc1O[C@@H]1CC[C@H](C(=O)OC)O1	4.075
COC(=O)[C@@H]1C(=O)NC(=O)[C@H]1c1ccc(N)cc1	0.602
Nc1ccc([C@@H]2C(=O)NC(=O)[C@H]2CC(=O)O)cc1	0.000

**C6H7NO (±0.016 eV)**

isomer	enthalpy above the lowest of these (eV)
N#C[C@@H]1C=C(CO)C1	0.800
N#CCC1=C[C@@H](O)C1	0.706
N#CC[C@@H]1C=C(O)C1	0.457
N#CCC(=O)C1CC1	0.000

**C11H18N4O3 (±0.012 eV)**

isomer	enthalpy above the lowest of these (eV)
N#C[C@@]1(CCO)NC[C@H]2NCCC[C@@H]2N1C(=O)O	0.115
N#C[C@@]1(CCO)NC[C@H]2NCCC[C@H]2N1C(=O)O	0.103
N#C[C@@]1(CCO)NC[C@@H]2NCCC[C@H]2N1C(=O)O	0.089
N#C[C@@]1(CCO)NC[C@@H]2NCCC[C@@H]2N1C(=O)O	0.000

**C15H16 (±0.011 eV)**

isomer	enthalpy above the lowest of these (eV)
C=C(C)/C=C/C=C\C=C/c1ccccc1	0.172
C=C(C)/C=C/C=C/C=C\c1ccccc1	0.102
C=C(C)/C=C/C=C\C=C\c1ccccc1	0.060
C=C(C)/C=C/C=C/C=C/c1ccccc1	0.000

**C9H13NO (±0.009 eV)**

isomer	enthalpy above the lowest of these (eV)
N#C[C@@]12CCOCC[C@H]1CC2	0.049
N#C[C@@]12CCOCC[C@@H]1CC2	0.000

**C6H6F3NO2 (±0.02 eV)**

isomer	enthalpy above the lowest of these (eV)
CC#C[C@@H](COC(F)(F)F)N=O	4.044
CC(=O)NCC#COC(F)(F)F	2.061
C#CCNC(=O)OCC(F)(F)F	1.394
NCc1ccc(OC(F)(F)F)o1	0.942
CC(=O)C[C@@](O)(C#N)C(F)(F)F	0.480
CC(=O)NCC(=C=O)C(F)(F)F	0.404
NC(=O)/C=C/C(=O)CC(F)(F)F	0.029
N#CCCOC(=O)CC(F)(F)F	0.000

**C12H19NO2S (±0.011 eV)**

isomer	enthalpy above the lowest of these (eV)
COc1coc(N(C)[C@H]2CC[C@@H](S)CC2)c1	0.024
COc1coc(N(C)[C@H]2CC[C@H](S)CC2)c1	0.000

**C13H16O2 (±0.011 eV)**

isomer	enthalpy above the lowest of these (eV)
CC(=O)C/C=C/c1cccc(CCO)c1	0.069
CC(=O)C/C=C\c1cccc(CCO)c1	0.000